Distorted molecules, calculated positions (nm) and forces (kJ/mol/nm, ±9). Atoms in the order of the SMILES, hydrogens last

N#Cc1ccc([C@@H]2CC[C@H](OC(F)(F)F)C2)cc1

Energy above the relaxed shape: 36.9 kJ/mol

Positions:
N1 -0.4825 -0.3879 -0.0594
C2 -0.4054 -0.3018 -0.0529
C3 -0.3101 -0.1948 -0.0446
C4 -0.1742 -0.2234 -0.0293
C5 -0.0828 -0.1197 -0.0207
C6 -0.1246 0.0136 -0.0271
C7 -0.0245 0.1256 -0.0181
C8 0.0754 0.1279 -0.1361
C9 0.2029 0.1860 -0.0759
C10 0.2091 0.1190 0.0600
O11 0.2437 -0.0126 0.0256
C12 0.3241 -0.0743 0.1317
F13 0.3473 -0.2003 0.0989
F14 0.2631 -0.0727 0.2511
F15 0.4420 -0.0133 0.1490
C16 0.0648 0.1207 0.1093
C17 -0.2604 0.0404 -0.0426
C18 -0.3533 -0.0625 -0.0513
H19 -0.1415 -0.3262 -0.0241
H20 0.0225 -0.1423 -0.0088
H21 -0.0798 0.2196 -0.0179
H22 0.0943 0.0262 -0.1704
H23 0.0375 0.1851 -0.2206
H24 0.2925 0.1680 -0.1348
H25 0.1925 0.2937 -0.0606
H26 0.2798 0.1648 0.1288
H27 0.0436 0.0345 0.1722
H28 0.0488 0.2099 0.1698
H29 -0.2942 0.1431 -0.0475
H30 -0.4585 -0.0410 -0.0630

Forces:
N1 -56 -68 -7
C2 69 87 4
C3 -30 -42 1
C4 16 19 5
C5 -10 -17 -9
C6 28 1 12
C7 20 -11 3
C8 -13 -9 0
C9 -143 703 50
C10 -713 932 -533
O11 2856 -2941 3040
C12 -1031 531 -1416
F13 -265 530 -163
F14 -22 147 -655
F15 -611 -41 -375
C16 -84 254 124
C17 -1 -5 1
C18 -22 19 -5
H19 0 -2 -1
H20 -13 11 -1
H21 8 -2 3
H22 -10 11 -13
H23 1 9 6
H24 7 -25 28
H25 -32 25 -108
H26 84 -121 -7
H27 17 -11 -11
H28 -62 24 27
H29 -1 3 -1
H30 14 -6 1

C=C[C@@H](CC(=O)O)OC(C)=N

Energy above the relaxed shape: 27.1 kJ/mol

Positions:
C1 -0.0060 -0.3011 -0.1375
C2 -0.0535 -0.1909 -0.0696
C3 0.0083 -0.0549 -0.0719
C4 -0.0845 0.0531 -0.1290
C5 -0.2018 0.0766 -0.0380
O6 -0.2986 0.0057 -0.0286
O7 -0.1866 0.1881 0.0367
O8 0.0406 -0.0224 0.0644
C9 0.1339 0.0732 0.0841
C10 0.1505 0.0994 0.2304
N11 0.1939 0.1279 -0.0135
H12 -0.0495 -0.3904 -0.1367
H13 0.0881 -0.2822 -0.1962
H14 -0.1441 -0.2024 -0.0116
H15 0.1000 -0.0555 -0.1306
H16 -0.0279 0.1449 -0.1416
H17 -0.1223 0.0188 -0.2251
H18 -0.2652 0.1931 0.0927
H19 0.2275 0.1740 0.2477
H20 0.1768 0.0072 0.2817
H21 0.0560 0.1346 0.2716
H22 0.2609 0.1955 0.0210

Forces:
C1 2432 6113 299
C2 161 -2092 -783
C3 100 -199 -128
C4 7 -36 -32
C5 -24 0 15
O6 11 8 -4
O7 -21 -3 7
O8 -10 -21 22
C9 11 2 -53
C10 -9 2 24
N11 -20 -21 9
H12 -1648 -3291 63
H13 -1003 -609 491
H14 -42 127 76
H15 19 14 -9
H16 -1 -13 5
H17 4 7 8
H18 16 3 -7
H19 -1 -2 -3
H20 -3 -5 3
H21 11 -3 -3
H22 9 15 4

CN(C)C(=C=O)Cc1ccc([N+](=O)[O-])cc1

Energy above the relaxed shape: 571.6 kJ/mol

Positions:
C1 -0.0022 0.2431 0.2608
N2 0.0124 0.1397 0.1587
C3 -0.0243 0.0223 0.2211
C4 0.1089 0.1494 0.0768
C5 0.2443 0.1348 0.1323
O6 0.3446 0.1367 0.1776
C7 0.1040 0.1477 -0.0784
C8 0.0288 0.0164 -0.1142
C9 0.0993 -0.0965 -0.1395
C10 0.0183 -0.2210 -0.1834
C11 -0.1116 -0.2138 -0.1844
N12 -0.1708 -0.3430 -0.2230
O13 -0.3025 -0.3525 -0.2360
O14 -0.1108 -0.4322 -0.2378
C15 -0.1748 -0.1057 -0.1619
C16 -0.1153 0.0152 -0.1341
H17 0.0749 0.2530 0.3270
H18 -0.0832 0.2456 0.3061
H19 0.0088 0.3387 0.2128
H20 0.0431 -0.0114 0.2966
H21 -0.0069 -0.0650 0.1428
H22 -0.1158 0.0201 0.2647
H23 0.1852 0.1543 -0.1241
H24 0.0387 0.2353 -0.1108
H25 0.2036 -0.1113 -0.1429
H26 0.0835 -0.3065 -0.2089
H27 -0.2915 -0.0965 -0.1743
H28 -0.1594 0.1176 -0.1042

Forces:
C1 5565 1695 -5955
N2 -5455 2057 4269
C3 2629 -4990 -2964
C4 9313 195 -3249
C5 -9245 299 -4453
O6 6266 112 2921
C7 -9263 -680 4520
C8 -559 1717 -894
C9 -3021 -4005 -1669
C10 7507 2649 1451
C11 945 -5695 -1548
N12 -11828 7972 1059
O13 2549 1702 534
O14 8296 -9897 -1617
C15 -7746 6957 672
C16 2348 1567 1705
H17 2335 -790 2062
H18 -7346 -456 3816
H19 -319 571 -632
H20 1030 129 1065
H21 -1024 1422 1380
H22 -2891 124 705
H23 7024 408 -3343
H24 681 -941 325
H25 988 308 254
H26 -1006 399 167
H27 2313 -754 290
H28 -86 -2075 -870

CP(C)C(=O)C(=O)[N+](=O)[O-]

Energy above the relaxed shape: 466.1 kJ/mol

Positions:
C1 -0.1026 -0.0393 0.1267
P2 -0.0510 -0.1339 0.0113
C3 -0.1719 -0.1099 -0.1386
C4 0.0703 -0.0172 -0.0582
O5 0.1022 0.0306 -0.1669
C6 0.1644 0.0500 0.0376
O7 0.1866 -0.0177 0.1618
N8 0.2521 0.1656 0.0120
O9 0.1750 0.2588 -0.0006
O10 0.3539 0.1587 -0.0318
H11 -0.0424 -0.0468 0.2229
H12 -0.1528 0.0678 0.1185
H13 -0.2084 -0.0946 0.1693
H14 -0.1870 0.0079 -0.1377
H15 -0.2585 -0.1564 -0.1113
H16 -0.1351 -0.1453 -0.2390

Forces:
C1 -6988 4749 8672
P2 2329 -4723 -7506
C3 2733 3321 115
C4 2315 2904 -990
O5 -1454 -1523 -977
C6 1824 -5588 10164
O7 -967 3964 -6730
N8 -9043 -692 -133
O9 -1151 2191 1028
O10 9195 -1053 -2288
H11 -497 325 -1348
H12 1575 -1731 -294
H13 2507 983 -1080
H14 56 -2352 -424
H15 -2315 -1162 491
H16 -119 387 1300

CS(=O)(=O)[C@@H]1COOO1

Energy above the relaxed shape: 1005.1 kJ/mol

Positions:
C1 -0.1677 0.0596 -0.0515
S2 0.0095 0.0420 -0.1278
O3 0.0484 0.2018 -0.1612
O4 -0.0218 -0.0653 -0.2105
C5 0.1079 0.0226 0.0114
C6 0.0747 -0.1239 0.0927
O7 0.0676 -0.1340 0.1962
O8 0.0043 -0.0022 0.2208
O9 0.0856 0.1026 0.1166
H10 -0.2048 -0.0042 0.0068
H11 -0.1464 0.1350 0.0213
H12 -0.2485 0.0981 -0.1348
H13 0.2115 0.0299 -0.0259
H14 0.1708 -0.2067 0.0471
H15 -0.0112 -0.1936 0.0015

Forces:
C1 2536 7043 -5283
S2 -5239 9399 1156
O3 -911 -6584 574
O4 1818 -2952 -3053
C5 2161 -2326 2206
C6 4342 -5066 -36700
O7 -1229 348 28835
O8 -1907 2403 2017
O9 -478 -334 943
H10 -2418 -6310 3592
H11 -269 1365 14
H12 2460 -955 1879
H13 -143 -159 459
H14 -1676 1931 1119
H15 954 2197 2242

CC(C)COC(=N)CO

Energy above the relaxed shape: 190.3 kJ/mol

Positions:
C1 0.0230 -0.3030 -0.0229
C2 -0.0492 -0.1705 0.0036
C3 -0.1502 -0.1452 -0.1116
C4 0.0560 -0.0621 0.0111
O5 -0.0139 0.0565 0.0378
C6 0.0628 0.1674 0.0504
N7 0.1884 0.1791 0.0266
C8 -0.0238 0.2957 0.0871
O9 0.0469 0.4112 0.0805
H10 0.0785 -0.2996 -0.1189
H11 -0.0455 -0.3901 -0.0256
H12 0.0932 -0.3236 0.0528
H13 -0.0947 -0.1718 0.0916
H14 -0.0933 -0.1409 -0.2043
H15 -0.1973 -0.0351 -0.0906
H16 -0.2193 -0.2100 -0.1057
H17 0.1150 -0.0447 -0.0896
H18 0.1270 -0.0757 0.0843
H19 0.2240 0.2608 0.0363
H20 -0.0566 0.2756 0.1940
H21 -0.1063 0.2875 0.0190
H22 0.0490 0.4383 -0.0164

Forces:
C1 -802 -275 -974
C2 2316 -363 -4587
C3 4498 7367 1515
C4 -359 401 -3746
O5 529 1862 636
C6 704 2467 -231
N7 -3962 -8288 -793
C8 -108 -3700 1396
O9 646 1736 -2170
H10 -385 14 440
H11 201 547 -109
H12 944 -232 970
H13 -2110 -212 3703
H14 -374 -166 -144
H15 917 -2526 -739
H16 -4893 -4588 -137
H17 -1070 -643 1664
H18 1572 -569 1687
H19 2280 6651 1008
H20 106 551 -1267
H21 -764 354 -99
H22 114 -387 1977

CC(=O)CN1CCCO1

Energy above the relaxed shape: 134.3 kJ/mol

Positions:
C1 0.1577 0.1564 0.1533
C2 0.0490 0.0636 0.2260
O3 0.0463 0.0403 0.3355
C4 -0.0696 0.0204 0.1324
N5 -0.0339 0.0172 -0.0076
C6 -0.1482 -0.0289 -0.0920
C7 -0.0710 -0.0802 -0.2133
C8 0.0655 -0.1109 -0.1679
O9 0.0565 -0.0991 -0.0204
H10 0.2107 0.0897 0.0794
H11 0.2259 0.1789 0.2344
H12 0.1084 0.2418 0.1015
H13 -0.0964 -0.0824 0.1800
H14 -0.1446 0.0865 0.1466
H15 -0.2119 0.0455 -0.1089
H16 -0.1918 -0.1080 -0.0408
H17 -0.1142 -0.1718 -0.2543
H18 -0.0659 -0.0106 -0.2948
H19 0.1100 -0.2027 -0.1820
H20 0.1418 -0.0324 -0.2004

Forces:
C1 -608 -1896 201
C2 -50 3223 -9644
O3 192 -1839 8072
C4 3063 -3571 1019
N5 -221 -626 140
C6 4430 -1657 241
C7 -1373 -896 -1349
C8 1918 3309 2586
O9 -294 516 -870
H10 -592 850 537
H11 171 627 -156
H12 528 -624 507
H13 -21 1324 -1143
H14 -2436 2077 399
H15 -2405 2934 -760
H16 -1112 -1501 757
H17 -344 153 85
H18 -224 516 -264
H19 377 -2099 -588
H20 -998 -824 231

CC#C/N=C\C=C/CC(=O)O

Energy above the relaxed shape: 20.7 kJ/mol

Positions:
C1 0.1997 0.2201 -0.3820
C2 0.1378 0.2173 -0.2484
C3 0.0891 0.2140 -0.1378
N4 0.0339 0.2272 -0.0191
C5 -0.0005 0.1207 0.0526
C6 0.0098 -0.0140 0.0038
C7 -0.0191 -0.1258 0.0745
C8 -0.0773 -0.1285 0.2111
C9 -0.1774 -0.2398 0.2267
O10 -0.1923 -0.3355 0.1565
O11 -0.2437 -0.2277 0.3459
H12 0.1393 0.2788 -0.4497
H13 0.2114 0.1188 -0.4176
H14 0.3014 0.2648 -0.3761
H15 -0.0462 0.1360 0.1489
H16 0.0566 -0.0323 -0.0961
H17 -0.0050 -0.2237 0.0303
H18 0.0001 -0.1390 0.2876
H19 -0.1256 -0.0350 0.2389
H20 -0.3003 -0.3036 0.3519

Forces:
C1 629 187 912
C2 319 95 -489
C3 221 -99 -771
N4 -878 -1136 2413
C5 271 1189 -1757
C6 942 -1346 -692
C7 -115 427 -244
C8 -232 383 70
C9 145 -290 1471
O10 -45 70 -490
O11 645 824 -646
H12 -73 51 -246
H13 -45 -186 -337
H14 -686 -180 -47
H15 46 387 154
H16 -546 524 856
H17 86 118 -111
H18 -23 -370 -17
H19 -158 25 -103
H20 -506 -673 73